**Conformers, computed (isolated molecules, atoms numbered as in the SMILES, hydrogens last, ±0.4 kJ/mol)**

CC(=O)CN[C@@]1(C(C)(C)CCC[C@H]2CCCCCO2)CCCNC1:

conformer: shape, relative energy (kJ/mol)
1: C1-C2-C4-N5 43°; C2-C4-N5-C6 -169°; C4-N5-C6-C7 95°; N5-C6-C7-C8 -169°; C6-C7-C10-C11 -60°; N5 on C6 axial; C7 on C6 equatorial, 0.00
2: C1-C2-C4-N5 -44°; C2-C4-N5-C6 155°; C4-N5-C6-C7 87°; N5-C6-C7-C8 69°; C6-C7-C10-C11 -166°; N5 on C6 axial; C7 on C6 equatorial, 5.40
3: C1-C2-C4-N5 -165°; C2-C4-N5-C6 -152°; C4-N5-C6-C7 92°; N5-C6-C7-C8 -51°; C6-C7-C10-C11 86°; N5 on C6 axial; C7 on C6 equatorial; hydrogen bond N5-H···O3 2.16 Å, 10.94
4: C1-C2-C4-N5 -162°; C2-C4-N5-C6 -171°; C4-N5-C6-C7 59°; N5-C6-C7-C8 159°; C6-C7-C10-C11 162°; N5 on C6 axial; C7 on C6 equatorial, 13.75
5: C1-C2-C4-N5 -165°; C2-C4-N5-C6 -144°; C4-N5-C6-C7 -78°; N5-C6-C7-C8 80°; C6-C7-C10-C11 -165°; N5 on C6 axial; C7 on C6 equatorial; hydrogen bond N5-H···O3 2.11 Å, 16.81

C[P@@](CB(O)O)c1scc2c1CCCN2:

1: C1-P2-C3-B4 49°; P2-C3-B4-O5 68°; C3-B4-O5-H21 -8°; C3-B4-O6-H22 179°; C1-P2-C7-S8 6°, 0.00
2: C1-P2-C3-B4 160°; P2-C3-B4-O5 -91°; C3-B4-O5-H21 5°; C3-B4-O6-H22 1°; C1-P2-C7-S8 -35°, 2.31
3: C1-P2-C3-B4 -76°; P2-C3-B4-O5 145°; C3-B4-O5-H21 0°; C3-B4-O6-H22 3°; C1-P2-C7-S8 -78°, 8.91
4: C1-P2-C3-B4 -82°; P2-C3-B4-O5 -105°; C3-B4-O5-H21 178°; C3-B4-O6-H22 -179°; C1-P2-C7-S8 -86°, 18.13
5: C1-P2-C3-B4 162°; P2-C3-B4-O5 38°; C3-B4-O5-H21 -180°; C3-B4-O6-H22 180°; C1-P2-C7-S8 -62°, 18.82

C=C[C@@H]1CCCOC1:

1: C1-C2-C3-C4 -120°; C2 on C3 equatorial, 0.00
2: C1-C2-C3-C4 2°; C2 on C3 equatorial, 1.17
3: C1-C2-C3-C4 121°; C2 on C3 equatorial, 3.26
4: C1-C2-C3-C4 -112°; C2 on C3 axial, 5.10
5: C1-C2-C3-C4 115°; C2 on C3 axial, 6.05